Computed electron affinities of radicals (isolated molecules, 298.15 K, ±0.5 kcal/mol):

| radical | anion | electron affinity (kcal/mol) |
| --- | --- | --- |
| CC([CH]C(N)=O)CF | CC([CH-]C(N)=O)CF | 40.5 |
| CC(CF)CC([NH])=O | CC(CF)CC([NH-])=O | 70.3 |